Enthalpies of homolysis (calculated, isolated molecules, 298.15 K, from a machine-learned potential, ±0.4 kcal/mol):

CCCC=CC(N)=O

| bond | radicals formed | enthalpy of homolysis (kcal/mol) |
| --- | --- | --- |
| N-H | CCCC=CC([NH])=O + [H] (hydrogen atom) | 111.4 |
| C-H | CCCC=[C]C(N)=O + [H] (hydrogen atom) | 110.4 |
| C-H | CCC[C]=CC(N)=O + [H] (hydrogen atom) | 107.6 |
| C-C | [CH2]CC + [CH]=CC(N)=O | 101.5 |
| C-H | [CH2]CCC=CC(N)=O + [H] (hydrogen atom) | 101.4 |
| C-C | [CH]=CCCC + N[C]=O | 100.0 |
| C-H | C[CH]CC=CC(N)=O + [H] (hydrogen atom) | 99.1 |
| C-N | CCCC=C[C]=O + [NH2] (amino radical) | 97.5 |
| C-C | [CH3] (methyl radical) + [CH2]CC=CC(N)=O | 89.9 |
| C-H | CC[CH]C=CC(N)=O + [H] (hydrogen atom) | 83.7 |
| C-C | [CH2]C (ethyl radical) + [CH2]C=CC(N)=O | 72.7 |

NC(=O)CO[SiH3]

| bond | radicals formed | enthalpy of homolysis (kcal/mol) |
| --- | --- | --- |
| N-H | [NH]C(=O)CO[SiH3] + [H] (hydrogen atom) | 114.5 |
| O-Si | NC(=O)C[O] + [SiH3] | 112.0 |
| C-N | [NH2] (amino radical) + O=[C]CO[SiH3] | 101.5 |
| C-O | [CH2]C(N)=O + [O][SiH3] | 93.7 |
| Si-H | NC(=O)CO[SiH2] + [H] (hydrogen atom) | 93.0 |
| C-H | NC(=O)[CH]O[SiH3] + [H] (hydrogen atom) | 87.0 |
| C-C | N[C]=O + [CH2]O[SiH3] | 85.7 |

NC(=O)CCBr

| bond | radicals formed | enthalpy of homolysis (kcal/mol) |
| --- | --- | --- |
| N-H | [NH]C(=O)CCBr + [H] (hydrogen atom) | 112.5 |
| C-N | [NH2] (amino radical) + O=[C]CCBr | 99.2 |
| C-H | NC(=O)C[CH]Br + [H] (hydrogen atom) | 99.1 |
| C-H | NC(=O)[CH]CBr + [H] (hydrogen atom) | 93.7 |
| C-C | [CH2]C(N)=O + [CH2]Br | 86.4 |
| C-C | N[C]=O + [CH2]CBr | 84.9 |
| C-Br | [CH2]CC(N)=O + [Br] (bromine atom) | 70.9 |

CC(CO)C1CCC1

| bond | radicals formed | enthalpy of homolysis (kcal/mol) |
| --- | --- | --- |
| O-H | CC(C[O])C1CCC1 + [H] (hydrogen atom) | 104.5 |
| C-H | [CH2]C(CO)C1CCC1 + [H] (hydrogen atom) | 101.3 |
| C-H | CC(CO)C1[CH]CC1 + [H] (hydrogen atom) | 100.5 |
| C-H | CC(CO)C1C[CH]C1 + [H] (hydrogen atom) | 100.1 |
| C-H | CC(CO)[C]1CCC1 + [H] (hydrogen atom) | 98.2 |
| C-H | C[C](CO)C1CCC1 + [H] (hydrogen atom) | 97.4 |
| C-H | CC([CH]O)C1CCC1 + [H] (hydrogen atom) | 95.4 |
| C-O | [CH2]C(C)C1CCC1 + [OH] (hydroxyl radical) | 94.1 |
| C-C | C[CH]CO + [CH]1CCC1 | 89.5 |
| C-C | [CH3] (methyl radical) + OC[CH]C1CCC1 | 88.6 |
| C-C | C[CH]C1CCC1 + [CH2]O | 85.0 |